Calculated reaction enthalpies from bond strengths (gas phase, 298.15 K, bond dissociation enthalpies in kJ/mol, ±2 kJ/mol)

CC=C=CCC(C)=O + S (hydrogen sulfide) -> CC(=O)CS + C=C=CC: ΔH 23.4 kJ/mol
  broken: C-C in CC=C=CCC(C)=O 304.4, S-H in S (hydrogen sulfide) 380.5
  formed: C-S in CC(=O)CS 285.9, C-H in C=C=CC 375.6